# Tautomeric equilibria, computed (isolated molecules, 298.15 K, ±2 kJ/mol)

{"tautomer_a": "C=C(O)ON1CCOC(N)C1", "tautomer_b": "CC(=O)ON1CCOC(N)C1", "delta_h_a_to_b_kj_per_mol": -96, "delta_g_a_to_b_kj_per_mol": -100, "b_at_equilibrium": ">99"}
{"tautomer_a": "CC(C)(C)c1cc(N)cc(=N)[nH]1", "tautomer_b": "CC(C)(C)c1cc(N)cc(N)n1", "delta_h_a_to_b_kj_per_mol": -58, "delta_g_a_to_b_kj_per_mol": -57, "b_at_equilibrium": ">99"}
{"tautomer_a": "CC(C)(C)c1cc(=N)cc(N)[nH]1", "tautomer_b": "CC(C)(C)c1cc(N)cc(N)n1", "delta_h_a_to_b_kj_per_mol": -88, "delta_g_a_to_b_kj_per_mol": -87, "b_at_equilibrium": ">99"}
{"tautomer_a": "CC(O)=C1CCC(C(=N)O)CC1", "tautomer_b": "CC(=O)C1CCC(C(N)=O)CC1", "delta_h_a_to_b_kj_per_mol": -96, "delta_g_a_to_b_kj_per_mol": -100, "b_at_equilibrium": ">99"}
{"tautomer_a": "C=C(O)C1CCC(C(N)=O)CC1", "tautomer_b": "CC(=O)C1CCC(C(N)=O)CC1", "delta_h_a_to_b_kj_per_mol": -47, "delta_g_a_to_b_kj_per_mol": -50, "b_at_equilibrium": ">99"}
{"tautomer_a": "C=C(O)C1CCC(C(=N)O)CC1", "tautomer_b": "CC(=O)C1CCC(C(N)=O)CC1", "delta_h_a_to_b_kj_per_mol": -96, "delta_g_a_to_b_kj_per_mol": -102, "b_at_equilibrium": ">99"}
{"tautomer_a": "CC(O)=C1CCC(=C(N)O)CC1", "tautomer_b": "CC(=O)C1CCC(C(N)=O)CC1", "delta_h_a_to_b_kj_per_mol": -149, "delta_g_a_to_b_kj_per_mol": -152, "b_at_equilibrium": ">99"}